Conformers, computed (isolated molecules, atoms numbered as in the SMILES, hydrogens last, ±0.4 kJ/mol)

CC(C)(C)CCc1ccc(F)cc1

conformer	shape	relative energy (kJ/mol)
1	C1-C2-C5-C6 -61°; C2-C5-C6-C7 -180°; C5-C6-C7-C8 88°	0.0
2	C1-C2-C5-C6 56°; C2-C5-C6-C7 176°; C5-C6-C7-C8 79°	0.4
3	C1-C2-C5-C6 -167°; C2-C5-C6-C7 -66°; C5-C6-C7-C8 -62°	5.3
4	C1-C2-C5-C6 53°; C2-C5-C6-C7 70°; C5-C6-C7-C8 -122°	5.5
5	C1-C2-C5-C6 63°; C2-C5-C6-C7 78°; C5-C6-C7-C8 -127°	6.7

CC(C)(C)CCc1cccs1

conformer	shape	relative energy (kJ/mol)
1	C1-C2-C5-C6 -59°; C2-C5-C6-C7 -178°; C5-C6-C7-C8 -105°	0.0
2	C1-C2-C5-C6 63°; C2-C5-C6-C7 -175°; C5-C6-C7-C8 -26°	2.8
3	C1-C2-C5-C6 -75°; C2-C5-C6-C7 66°; C5-C6-C7-C8 -120°	2.9
4	C1-C2-C5-C6 51°; C2-C5-C6-C7 69°; C5-C6-C7-C8 -123°	3.0

CC(C)CCC(F)F

conformer	shape	relative energy (kJ/mol)
1	C1-C2-C4-C5 175°; C2-C4-C5-C6 -175°; C4-C5-C6-F7 -64°	0.0
2	C1-C2-C4-C5 -57°; C2-C4-C5-C6 -60°; C4-C5-C6-F7 -177°	1.8
3	C1-C2-C4-C5 63°; C2-C4-C5-C6 179°; C4-C5-C6-F7 63°	2.9
4	C1-C2-C4-C5 -177°; C2-C4-C5-C6 -95°; C4-C5-C6-F7 -65°	7.1
5	C1-C2-C4-C5 66°; C2-C4-C5-C6 91°; C4-C5-C6-F7 62°	10.1

CC(C)CCC(N)=O

conformer	shape	relative energy (kJ/mol)
1	C1-C2-C4-C5 -173°; C2-C4-C5-C6 65°; C4-C5-C6-N7 -145°; C5-C6-N7-H20 -7°	0.0
2	C1-C2-C4-C5 -58°; C2-C4-C5-C6 84°; C4-C5-C6-N7 -149°; C5-C6-N7-H20 -171°	2.0
3	C1-C2-C4-C5 -62°; C2-C4-C5-C6 -170°; C4-C5-C6-N7 -145°; C5-C6-N7-H20 -3°	2.2
4	C1-C2-C4-C5 178°; C2-C4-C5-C6 -54°; C4-C5-C6-N7 -71°; C5-C6-N7-H20 -9°	2.2
5	C1-C2-C4-C5 -175°; C2-C4-C5-C6 174°; C4-C5-C6-N7 -178°; C5-C6-N7-H20 175°	2.7

CC(C)CCC=O

conformer	shape	relative energy (kJ/mol)
1	C1-C2-C4-C5 -63°; C2-C4-C5-C6 -175°; C4-C5-C6-O7 -2°	0.0
2	C1-C2-C4-C5 -64°; C2-C4-C5-C6 -70°; C4-C5-C6-O7 -7°	0.3
3	C1-C2-C4-C5 -177°; C2-C4-C5-C6 63°; C4-C5-C6-O7 -126°	1.5
4	C1-C2-C4-C5 -176°; C2-C4-C5-C6 179°; C4-C5-C6-O7 -120°	2.6
5	C1-C2-C4-C5 63°; C2-C4-C5-C6 -180°; C4-C5-C6-O7 0°	2.9

CC(C)CCCO

conformer	shape	relative energy (kJ/mol)
1	C1-C2-C4-C5 63°; C2-C4-C5-C6 173°; C4-C5-C6-O7 63°; C5-C6-O7-H21 -179°	0.0
2	C1-C2-C4-C5 -62°; C2-C4-C5-C6 -173°; C4-C5-C6-O7 -65°; C5-C6-O7-H21 65°	0.1
3	C1-C2-C4-C5 -63°; C2-C4-C5-C6 -175°; C4-C5-C6-O7 -180°; C5-C6-O7-H21 180°	0.2
4	C1-C2-C4-C5 -58°; C2-C4-C5-C6 -58°; C4-C5-C6-O7 -57°; C5-C6-O7-H21 -178°	0.6
5	C1-C2-C4-C5 -179°; C2-C4-C5-C6 57°; C4-C5-C6-O7 60°; C5-C6-O7-H21 -65°	1.5